Reaction thermochemistry (computed, gas phase, 298.15 K, ±0.6 kcal/mol)

reaction: type; ΔH (kcal/mol); ΔG (kcal/mol); log10 K
CC(=O)CC(N)CCO + hydrogen, [H][H] = CC(O)CC(N)CCO: hydrogenation of the C=O bond; -13.9; -4.3; 3.2
CC(=O)CC(N)CCO + hydrogen cyanide, C#N = CC(O)(C#N)CC(N)CCO: addition of hydrogen cyanide to the carbonyl group; -13.1; -1.1; 0.8
CC(=O)CC(N)CCc1ccccc1 + water, O = CC(O)(O)CC(N)CCc1ccccc1: hydration of the carbonyl group; -8.1; 5.4; -3.9
CC(=O)CC(N)CCc1ccccc1 + nitric acid, O[N+](=O)[O-] = CC(=O)CC(N)CCc1ccc([N+](=O)[O-])cc1 + water, O: nitration of the aromatic ring with nitric acid; -30.8; -27.7; 20.3
CC(=O)CC(N)CO + hydroxylamine, NO = CC(CC(N)CO)=NO + water, O: oxime formation; -9.0; -7.3; 5.3
CC(=O)CC(N)CO + chlorine, ClCl = CC(=O)C(Cl)C(N)CO + hydrogen chloride, Cl: chlorination of a saturated carbon; -27.0; -26.1; 19.1
CC(=O)CC(N)CS + water, O = CC(O)(O)CC(N)CS: hydration of the carbonyl group; -7.0; 5.1; -3.8
CC(=O)CC(N)CS + chlorine, ClCl = NC(CS)CC(=O)CCl + hydrogen chloride, Cl: chlorination of a saturated carbon; -25.3; -24.5; 18.0